**Electron affinities of radicals (calculated, gas phase, 298.15 K, ±0.02 eV)**

radical	anion	electron affinity (eV)
[C]#CC1=CC(=O)OC1=O	[C-]#CC1=CC(=O)OC1=O	4.318
[O]CCn1cc(O)nn1	[O-]CCn1cc(O)nn1	2.674
[O]c1cn(CCO)nn1	[O-]c1cn(CCO)nn1	2.404